A molecule relaxed and distorted, calculated positions (Å). Atoms in the order of the SMILES, hydrogens last

**CN(C)CC(=N)OCCCl**

Relaxed:
atom x y z
C1 -0.932 -1.231 1.704
N2 -1.685 -0.625 0.615
C3 -2.894 -1.390 0.358
C4 -0.869 -0.534 -0.577
C5 0.111 0.612 -0.493
N6 0.058 1.607 0.287
O7 1.084 0.457 -1.410
C8 2.057 1.495 -1.479
C9 3.070 1.414 -0.363
Cl10 3.981 -0.119 -0.417
H11 -0.027 -0.657 1.894
H12 -0.646 -2.269 1.476
H13 -1.538 -1.229 2.609
H14 -3.475 -0.909 -0.426
H15 -3.497 -1.423 1.263
H16 -2.677 -2.424 0.051
H17 -1.512 -0.347 -1.439
H18 -0.310 -1.457 -0.786
H19 -0.777 1.502 0.861
H20 1.563 2.465 -1.427
H21 2.540 1.367 -2.443
H22 3.792 2.220 -0.464
H23 2.586 1.473 0.605

2352 meV higher:
atom x y z
C1 -0.965 -1.189 1.756
N2 -1.698 -0.690 0.574
C3 -3.017 -1.391 0.358
C4 -0.819 -0.450 -0.595
C5 0.093 0.624 -0.546
N6 0.114 1.553 0.271
O7 1.122 0.492 -1.491
C8 2.092 1.478 -1.422
C9 3.031 1.398 -0.350
Cl10 3.940 -0.163 -0.349
H11 -0.087 -0.692 1.851
H12 -0.767 -2.187 1.669
H13 -1.583 -1.220 2.585
H14 -3.558 -0.991 -0.330
H15 -3.468 -1.524 1.265
H16 -2.499 -2.374 -0.100
H17 -1.511 -0.271 -1.494
H18 -0.377 -1.423 -0.814
H19 -0.734 1.506 0.885
H20 1.569 2.510 -1.531
H21 2.518 1.329 -2.401
H22 3.739 2.146 -0.473
H23 2.562 1.376 0.689